Geometry, calculated (gas phase, Å, at the energy minimum)

O=C(CS)OC(=O)CCF, C5H7FO3S

Rotational constants (GHz): 1.907, 0.636, 0.538

17
O=C(CS)OC(=O)CCF
C -1.1973 1.7874 -0.0817
H 0.4620 2.2712 1.1653
C 1.5146 -2.1460 -1.0781
H -1.0918 2.9788 1.6456
C 0.1791 -1.5241 -0.7639
H -0.5285 -1.6896 -1.5737
F 1.9297 -1.7199 -2.3292
O -1.9559 2.5130 -0.6443
O 1.2827 0.5297 -0.1603
O -0.9262 0.5518 -0.6519
H 2.2701 -1.8438 -0.3564
H 1.4372 -3.2312 -1.1054
C 0.2889 -0.0536 -0.4821
H -0.2438 -1.9783 0.1358
S -0.7416 0.7244 2.4575
H -2.0762 0.7447 2.5498
C -0.6029 2.0854 1.2730

O=C(O)N(O)CCO, C3H7NO4

Rotational constants (GHz): 3.099, 1.664, 1.395

15
O=C(O)N(O)CCO
N -0.9769 0.4115 -0.1712
O -0.7976 1.4458 0.7727
C -1.5225 -0.7588 0.3375
H 0.1026 1.2974 1.1108
H 2.1438 -0.3217 -1.3057
C 1.3422 -0.3337 -0.5649
H 1.1234 -1.3645 -0.2855
O 1.7150 0.4280 0.5907
C 0.0991 0.3101 -1.1397
H 0.3061 1.3232 -1.4778
O -2.1506 -0.6096 1.5069
H 2.3778 -0.0570 1.0840
H -0.2624 -0.2790 -1.9782
O -1.4762 -1.8010 -0.2630
H -2.0238 0.3092 1.7835

CC(=O)Oc1nc2ccc(C(=O)O)cc2[nH]1, C10H8N2O4

Rotational constants (GHz): 1.724, 0.235, 0.207

24
CC(=O)Oc1nc2ccc(C(=O)O)cc2[nH]1
O -0.4949 2.6187 1.3770
H 1.9503 -1.5780 -0.7849
C 0.6547 3.2567 1.7436
H 0.5412 -5.2705 -2.7906
C 0.7990 -3.6517 -1.9170
C 0.3170 4.5438 2.4213
C 0.0876 -2.4982 -1.3231
O -0.0320 -4.5777 -2.4406
C -1.2052 -0.3238 -0.2036
C -0.4881 1.4193 0.7400
H -0.2833 4.3392 3.3051
N -1.6075 0.8518 0.4097
H -1.8812 -3.2292 -1.7622
N 0.6389 0.7347 0.4063
O 1.9986 -3.7807 -1.9463
H -0.2792 5.1610 1.7532
C 0.8738 -1.4924 -0.7687
C -1.3180 -2.4225 -1.3197
C 0.1986 -0.4182 -0.2169
O 1.7583 2.8282 1.5432
H -3.0556 -1.2778 -0.7569
C -1.9778 -1.3407 -0.7625
H 1.2323 5.0544 2.6956
H 1.5726 1.0537 0.5983

COC(=O)CNC(=O)NCc1ccccc1, C11H14N2O3

Rotational constants (GHz): 1.444, 0.178, 0.175

30
COC(=O)CNC(=O)NCc1ccccc1
C 0.2625 3.7018 1.5739
H -0.0539 1.6311 2.0683
H -3.2385 1.1636 0.1671
C 1.1063 -2.4306 0.0411
H 0.3217 5.7438 0.9068
H 2.0201 -1.9946 0.4437
C 2.7805 -5.2221 -1.6475
C -0.1978 4.7979 0.8486
C -0.4055 2.4860 1.5061
C -1.5438 2.3518 0.7069
H -2.8847 3.3583 -0.6295
H -2.3729 0.5793 1.5894
H 1.1406 3.7977 2.1973
H 1.9198 -5.8172 -1.9398
C 1.4675 -3.3880 -1.0629
H -1.6963 5.5206 -0.5074
O -0.4327 -0.8262 1.6066
C -1.9982 3.4528 -0.0146
H -0.1247 -1.6135 -1.4120
O 2.4003 -4.2524 -0.6619
H 3.5312 -5.8396 -1.1698
H 3.1882 -4.7264 -2.5239
N 0.2200 -1.4255 -0.4836
H -1.3409 0.3199 -1.1508
O 0.9737 -3.3841 -2.1633
N -1.5312 0.0478 -0.2007
C -1.3306 4.6727 0.0546
C -0.5729 -0.7360 0.3978
C -2.2507 1.0240 0.6049
H 0.6428 -2.9926 0.8546